Relaxed molecules, computed positions (bohr). Atoms in the order of the SMILES, hydrogens last

O=C(COC(F)(F)F)c1ccccc1

Double bond: O1=C2
Aromatic bonds: C9:C10, C9:C14, C10:C11, C11:C12, C12:C13, C13:C14

Angles: O1–C2–C3 118°, O1–C2–C9 122°, C3–C2–C9 120°, C2–C3–O4 115°, C3–O4–C5 115°, O4–C5–F6 112°, O4–C5–F7 112°, O4–C5–F8 108°, F6–C5–F7 107°, F6–C5–F8 109°, F7–C5–F8 108°, C2–C9–C10 122°, C2–C9–C14 118°, C10–C9–C14 120°, C9–C10–C11 120°, C10–C11–C12 120°, C11–C12–C13 120°, C12–C13–C14 120°, C9–C14–C13 120°

21
O=C(COC(F)(F)F)c1ccccc1
O -4.029 2.200 1.812
C -2.703 0.712 0.681
C -3.849 -0.652 -1.587
O -2.159 -0.989 -3.674
C -1.885 1.046 -5.164
F -1.174 3.096 -3.870
F -4.022 1.652 -6.364
F -0.143 0.530 -6.868
C -0.090 0.112 1.516
C 1.198 -2.034 0.688
C 3.605 -2.554 1.604
C 4.740 -0.924 3.323
C 3.461 1.224 4.146
C 1.050 1.734 3.258
H -4.392 -2.555 -1.028
H -5.528 0.384 -2.160
H 0.347 -3.300 -0.667
H 4.594 -4.223 0.967
H 6.618 -1.323 4.017
H 4.346 2.493 5.481
H 0.016 3.377 3.889

CC#C[C@H]1C=C[C@H](P(C)C)C=C1

Double bonds: C5=C6, C11=C12
Triple bond: C2#C3

Angles: C1–C2–C3 180°, C2–C3–C4 179°, C3–C4–C5 111°, C3–C4–C12 111°, C5–C4–C12 112°, C4–C5–C6 123°, C5–C6–C7 124°, C6–C7–P8 114°, C6–C7–C11 112°, P8–C7–C11 107°, C7–P8–C9 101°, C7–P8–C10 100°, C9–P8–C10 99°, C7–C11–C12 123°, C4–C12–C11 123°

27
CC#C[C@H]1C=C[C@H](P(C)C)C=C1
C -2.888 -0.125 9.487
C -1.797 0.213 6.976
C -0.909 0.497 4.895
C 0.122 0.818 2.336
C 0.498 -1.716 1.084
C -0.199 -2.204 -1.288
C -1.360 -0.286 -2.995
P 0.763 0.827 -5.613
C 1.918 -2.216 -6.833
C 3.544 1.804 -3.792
C -2.232 2.006 -1.587
C -1.550 2.525 0.781
H -4.765 0.710 9.579
H -3.054 -2.122 9.945
H -1.717 0.768 10.924
H 1.976 1.727 2.537
H 1.347 -3.181 2.232
H 0.102 -4.080 -2.043
H -2.964 -1.121 -4.004
H 2.909 -3.321 -5.406
H 0.336 -3.312 -7.564
H 3.205 -1.850 -8.399
H 3.119 3.536 -2.764
H 5.077 2.202 -5.109
H 4.155 0.352 -2.464
H -3.428 3.321 -2.604
H -2.213 4.230 1.695